Stick-man of single atoms of C, C19, computed:

Start (Å):
C (1.73, -0.02, 0.00); C (0.97, 1.43, 0.07); C (-0.77, 1.33, 0.15); C (-1.57, 0.01, 0.01); C (-0.89, -1.35, -0.01); C (0.78, -1.36, 0.10); C (0.10, -3.24, -0.10); C (0.04, -4.85, -0.01); C (0.06, -6.62, 0.04); C (-3.69, -1.77, -0.12); C (-2.35, -2.50, 0.05); C (2.22, -2.81, -0.03); C (3.76, -2.27, -0.12); C (-2.69, -10.87, 0.12); C (-1.89, -9.74, -0.04); C (-1.15, -8.41, -0.04); C (1.21, -8.33, 0.03); C (2.00, -9.71, -0.12); C (2.76, -10.95, 0.01)

Relaxed: C19
Energy released: 3466 kJ/mol, ±2%

Relaxed positions (Å):
C 1.40 -0.45 -0.02
C 0.74 0.63 0.03
C -0.59 0.71 0.15
C -1.28 -0.35 0.21
C -0.72 -1.65 0.17
C 0.75 -1.68 0.04
C 1.09 -4.26 -0.03
C 0.77 -5.43 -0.06
C 0.24 -6.75 -0.08
C -2.13 -3.88 0.03
C -1.45 -2.83 0.27
C 1.53 -2.92 -0.03
C 2.85 -2.75 -0.10
C -3.39 -8.22 -0.11
C -2.21 -7.69 -0.10
C -1.07 -7.11 -0.09
C 0.93 -7.93 -0.09
C 1.34 -9.13 -0.10
C 1.84 -10.34 -0.11